## Computed conformers (isolated molecules, atoms numbered as in the SMILES, hydrogens last, from a machine-learned potential, ±0.4 kJ/mol)

### C=C(F)[C@]1(NC(C)=O)CN(C)CCC[C@H]1OCN

| conformer | shape | relative energy (kJ/mol) |
| --- | --- | --- |
| 1 | C1-C2-C4-N5 2°; C2-C4-N5-C6 -77°; C4-N5-C6-C7 179°; C14-C15-O16-C17 -122°; C15-O16-C17-N18 -177° | 0.00 |
| 2 | C1-C2-C4-N5 0°; C2-C4-N5-C6 -75°; C4-N5-C6-C7 177°; C14-C15-O16-C17 -98°; C15-O16-C17-N18 -75° | 0.43 |
| 3 | C1-C2-C4-N5 165°; C2-C4-N5-C6 -61°; C4-N5-C6-C7 166°; C14-C15-O16-C17 -88°; C15-O16-C17-N18 -178° | 3.49 |
| 4 | C1-C2-C4-N5 -2°; C2-C4-N5-C6 -76°; C4-N5-C6-C7 180°; C14-C15-O16-C17 -92°; C15-O16-C17-N18 -65° | 7.59 |
| 5 | C1-C2-C4-N5 4°; C2-C4-N5-C6 -75°; C4-N5-C6-C7 172°; C14-C15-O16-C17 -99°; C15-O16-C17-N18 -81° | 21.30 |

### C=C(F)[C@]1(NC(C)=O)CN(C)CCC[C@@H]1OCN

| conformer | shape | relative energy (kJ/mol) |
| --- | --- | --- |
| 1 | C1-C2-C4-N5 -113°; C2-C4-N5-C6 -173°; C4-N5-C6-C7 170°; C14-C15-O16-C17 139°; C15-O16-C17-N18 117° | 0.00 |
| 2 | C1-C2-C4-N5 34°; C2-C4-N5-C6 -175°; C4-N5-C6-C7 -172°; C14-C15-O16-C17 67°; C15-O16-C17-N18 -105° | 4.37 |
| 3 | C1-C2-C4-N5 -101°; C2-C4-N5-C6 -79°; C4-N5-C6-C7 170°; C14-C15-O16-C17 85°; C15-O16-C17-N18 -176° | 4.95 |
| 4 | C1-C2-C4-N5 -29°; C2-C4-N5-C6 -72°; C4-N5-C6-C7 -169°; C14-C15-O16-C17 81°; C15-O16-C17-N18 63° | 5.58 |
| 5 | C1-C2-C4-N5 16°; C2-C4-N5-C6 -76°; C4-N5-C6-C7 -179°; C14-C15-O16-C17 -42°; C15-O16-C17-N18 -162° | 14.62 |

### COC(=O)CC(=O)/N=C\C(N)=O

| conformer | shape | relative energy (kJ/mol) |
| --- | --- | --- |
| 1 | C1-O2-C3-O4 1°; O2-C3-C5-C6 -144°; C3-C5-C6-O7 -140°; C5-C6-N8-C9 -127°; N8-C9-C10-N11 50°; hydrogen bond N11-H···O4 1.93 Å | 0.00 |
| 2 | C1-O2-C3-O4 0°; O2-C3-C5-C6 -171°; C3-C5-C6-O7 -117°; C5-C6-N8-C9 -115°; N8-C9-C10-N11 -40°; hydrogen bond N11-H···O7 2.06 Å | 2.70 |
| 3 | C1-O2-C3-O4 0°; O2-C3-C5-C6 -166°; C3-C5-C6-O7 -119°; C5-C6-N8-C9 -114°; N8-C9-C10-N11 -41°; hydrogen bond N11-H···O7 2.07 Å | 2.78 |
| 4 | C1-O2-C3-O4 0°; O2-C3-C5-C6 -178°; C3-C5-C6-O7 -112°; C5-C6-N8-C9 -115°; N8-C9-C10-N11 -40°; hydrogen bond N11-H···O7 2.05 Å | 2.79 |

### C/N=C(/COC(F)(F)F)N(C)C

| conformer | shape | relative energy (kJ/mol) |
| --- | --- | --- |
| 1 | N2-C3-C4-O5 135°; C3-C4-O5-C6 -73°; C4-O5-C6-F7 65°; N2-C3-N10-C11 -51° | 0.00 |
| 2 | N2-C3-C4-O5 125°; C3-C4-O5-C6 168°; C4-O5-C6-F7 -63°; N2-C3-N10-C11 -59° | 0.00 |
| 3 | N2-C3-C4-O5 129°; C3-C4-O5-C6 166°; C4-O5-C6-F7 178°; N2-C3-N10-C11 160° | 0.22 |

### C=CCC(=O)OCC(C)C

| conformer | shape | relative energy (kJ/mol) |
| --- | --- | --- |
| 1 | C1-C2-C3-C4 -129°; C2-C3-C4-O5 -12°; C3-C4-O6-C7 179°; C4-O6-C7-C8 84°; O6-C7-C8-C9 59° | 0.00 |
| 2 | C1-C2-C3-C4 -128°; C2-C3-C4-O5 -14°; C3-C4-O6-C7 179°; C4-O6-C7-C8 -83°; O6-C7-C8-C9 178° | 0.08 |
| 3 | C1-C2-C3-C4 -129°; C2-C3-C4-O5 -14°; C3-C4-O6-C7 179°; C4-O6-C7-C8 -177°; O6-C7-C8-C9 63° | 0.18 |
| 4 | C1-C2-C3-C4 -128°; C2-C3-C4-O5 -13°; C3-C4-O6-C7 179°; C4-O6-C7-C8 179°; O6-C7-C8-C9 176° | 0.22 |
| 5 | C1-C2-C3-C4 -129°; C2-C3-C4-O5 -42°; C3-C4-O6-C7 179°; C4-O6-C7-C8 176°; O6-C7-C8-C9 175° | 0.58 |

### C#CCCC(=N)OCO

| conformer | shape | relative energy (kJ/mol) |
| --- | --- | --- |
| 1 | C2-C3-C4-C5 -68°; C3-C4-C5-N6 10°; C4-C5-O7-C8 -175°; C5-O7-C8-O9 -68°; O7-C8-O9-H18 70°; hydrogen bond O9-H···N6 2.11 Å | 0.00 |
| 2 | C2-C3-C4-C5 -67°; C3-C4-C5-N6 8°; C4-C5-O7-C8 178°; C5-O7-C8-O9 67°; O7-C8-O9-H18 -71°; hydrogen bond O9-H···N6 2.13 Å | 0.74 |
| 3 | C2-C3-C4-C5 64°; C3-C4-C5-N6 -111°; C4-C5-O7-C8 180°; C5-O7-C8-O9 67°; O7-C8-O9-H18 -71°; hydrogen bond O9-H···N6 2.13 Å | 0.95 |
| 4 | C2-C3-C4-C5 180°; C3-C4-C5-N6 119°; C4-C5-O7-C8 -177°; C5-O7-C8-O9 -67°; O7-C8-O9-H18 71°; hydrogen bond O9-H···N6 2.13 Å | 0.98 |
| 5 | C2-C3-C4-C5 180°; C3-C4-C5-N6 118°; C4-C5-O7-C8 179°; C5-O7-C8-O9 -177°; O7-C8-O9-H18 -69° | 19.40 |